Bond dissociation enthalpies, calculated (isolated molecules, 298.15 K, some bonds left out, ±0.4 kcal/mol)

NC(=O)C=CCOO

bond	radicals formed	bond dissociation enthalpy (kcal/mol)
C-N	[NH2] (amino radical) + O=[C]C=CCOO	98.6
C-C	N[C]=O + [CH]=CCOO	99.9
C-O	[CH2]C=CC(N)=O + [O]O	53.1
O-O	NC(=O)C=CC[O] + [OH] (hydroxyl radical)	43.8
N-H	[NH]C(=O)C=CCOO + [H] (hydrogen atom)	112.4
C-H	NC(=O)[C]=CCOO + [H] (hydrogen atom)	106.2
C-H	NC(=O)C=[C]COO + [H] (hydrogen atom)	106.1
C-H	NC(=O)C=C[CH]OO + [H] (hydrogen atom)	80.5
O-H	NC(=O)C=CCO[O] + [H] (hydrogen atom)	86.0

NCC=CCOO

bond	radicals formed	bond dissociation enthalpy (kcal/mol)
C-N	[NH2] (amino radical) + [CH2]C=CCOO	73.2
C-C	[CH2]N + [CH]=CCOO	96.6
C-O	[CH2]C=CCN + [O]O	57.7
O-O	NCC=CC[O] + [OH] (hydroxyl radical)	47.0
N-H	[NH]CC=CCOO + [H] (hydrogen atom)	101.5
C-H	N[CH]C=CCOO + [H] (hydrogen atom)	79.7
C-H	NC[C]=CCOO + [H] (hydrogen atom)	107.3
C-H	NCC=[C]COO + [H] (hydrogen atom)	107.6
O-H	NCC=CCO[O] + [H] (hydrogen atom)	88.0

Nc1ccc(C=CCOO)cc1

bond	radicals formed	bond dissociation enthalpy (kcal/mol)
C-N	[NH2] (amino radical) + OOCC=Cc1cc[c]cc1	104.9
C-C	Nc1cc[c]cc1 + [CH]=CCOO	118.8
C-O	[CH2]C=Cc1ccc(N)cc1 + [O]O	50.9
O-O	Nc1ccc(C=CC[O])cc1 + [OH] (hydroxyl radical)	44.9
N-H	[NH]c1ccc(C=CCOO)cc1 + [H] (hydrogen atom)	89.4
C-H	Nc1[c]cc(C=CCOO)cc1 + [H] (hydrogen atom)	113.4
C-H	Nc1c[c]c(C=CCOO)cc1 + [H] (hydrogen atom)	112.0
C-H	Nc1ccc([C]=CCOO)cc1 + [H] (hydrogen atom)	105.2
C-H	Nc1ccc(C=[C]COO)cc1 + [H] (hydrogen atom)	109.5
O-H	Nc1ccc(C=CCO[O])cc1 + [H] (hydrogen atom)	86.0

O=CC=CCOO

bond	radicals formed	bond dissociation enthalpy (kcal/mol)
C-C	[CH]=O (formyl radical) + [CH]=CCOO	97.2
C-O	[CH2]C=CC=O + [O]O	51.6
O-O	[O]CC=CC=O + [OH] (hydroxyl radical)	44.1
C-H	O=[C]C=CCOO + [H] (hydrogen atom)	90.3
C-H	O=C[C]=CCOO + [H] (hydrogen atom)	110.1
C-H	O=CC=[C]COO + [H] (hydrogen atom)	110.0
O-H	[O]OCC=CC=O + [H] (hydrogen atom)	86.5

O=[N+]([O-])c1ccc(C=CCOO)cc1

bond	radicals formed	bond dissociation enthalpy (kcal/mol)
C-C	O=[N+]([O-])c1cc[c]cc1 + [CH]=CCOO	117.7
C-O	[CH2]C=Cc1ccc([N+](=O)[O-])cc1 + [O]O	49.9
O-O	[O]CC=Cc1ccc([N+](=O)[O-])cc1 + [OH] (hydroxyl radical)	44.2
C-H	O=[N+]([O-])c1[c]cc(C=CCOO)cc1 + [H] (hydrogen atom)	115.5
C-H	O=[N+]([O-])c1c[c]c(C=CCOO)cc1 + [H] (hydrogen atom)	112.8
C-H	O=[N+]([O-])c1ccc([C]=CCOO)cc1 + [H] (hydrogen atom)	103.0
C-H	O=[N+]([O-])c1ccc(C=[C]COO)cc1 + [H] (hydrogen atom)	109.4
O-H	[O]OCC=Cc1ccc([N+](=O)[O-])cc1 + [H] (hydrogen atom)	86.3
C-N	O=[N+][O-] + OOCC=Cc1cc[c]cc1	73.7

OC=CCOO

bond	radicals formed	bond dissociation enthalpy (kcal/mol)
C-O	[OH] (hydroxyl radical) + [CH]=CCOO	112.1
C-O	[CH2]C=CO + [O]O	56.0
O-O	[O]CC=CO + [OH] (hydroxyl radical)	42.9
O-H	[O]C=CCOO + [H] (hydrogen atom)	84.8
C-H	O[C]=CCOO + [H] (hydrogen atom)	110.1
C-H	OC=[C]COO + [H] (hydrogen atom)	112.8
O-H	[O]OCC=CO + [H] (hydrogen atom)	84.9